A relaxed molecule, computed positions (Å). Atoms in the order of the SMILES, hydrogens last

O=[N+]([O-])c1ccc([C@@H]2CCC=C[C@H]2CCl)cc1

atom x y z
O1 -2.521 0.363 -4.996
N2 -2.587 -0.494 -4.128
O3 -3.317 -1.474 -4.171
C4 -1.731 -0.335 -2.947
C5 -1.768 -1.304 -1.956
C6 -0.954 -1.145 -0.845
C7 -0.112 -0.035 -0.718
C8 0.766 0.137 0.493
C9 1.704 -1.052 0.712
C10 2.710 -0.740 1.812
C11 2.045 -0.136 3.014
C12 0.803 0.350 2.992
C13 -0.063 0.376 1.763
C14 -0.889 1.652 1.691
Cl15 0.131 3.116 1.559
C16 -0.108 0.921 -1.734
C17 -0.913 0.780 -2.857
H18 -2.421 -2.154 -2.066
H19 -0.974 -1.898 -0.068
H20 1.384 1.025 0.338
H21 1.117 -1.929 0.997
H22 2.217 -1.295 -0.219
H23 3.241 -1.647 2.105
H24 3.473 -0.051 1.437
H25 2.611 -0.096 3.935
H26 0.376 0.764 3.899
H27 -0.806 -0.429 1.841
H28 -1.486 1.777 2.590
H29 -1.542 1.652 0.822
H30 0.531 1.789 -1.643
H31 -0.916 1.511 -3.651